**Bond dissociation enthalpy by substituent, computed (gas phase, 298.15 K, ±3 kJ/mol)**

substituent: molecule; product; bond dissociation enthalpy (kJ/mol)
4-chlorophenyl: C=CC(OC(=O)CC(C)=O)c1ccc(Cl)cc1; C=C[C](OC(=O)CC(C)=O)c1ccc(Cl)cc1 + [H]; 333.7
H: C=CCOC(=O)CC(C)=O; C=C[CH]OC(=O)CC(C)=O + [H]; 350.2
dimethylphosphino: C=CC(OC(=O)CC(C)=O)P(C)C; C=C[C](OC(=O)CC(C)=O)P(C)C + [H]; 355.1
allyl: C=CCC(C=C)OC(=O)CC(C)=O; C=CC[C](C=C)OC(=O)CC(C)=O + [H]; 355.4
cyanomethyl: C=CC(CC#N)OC(=O)CC(C)=O; C=C[C](CC#N)OC(=O)CC(C)=O + [H]; 358.8
cyclobutyl: C=CC(OC(=O)CC(C)=O)C1CCC1; C=C[C](OC(=O)CC(C)=O)C1CCC1 + [H]; 359.0
methoxy: C=CC(OC)OC(=O)CC(C)=O; C=C[C](OC)OC(=O)CC(C)=O + [H]; 364.1